## Calculated deprotonation enthalpies of NCC1CC(Cl)CCC1=O (isolated molecules, 298.15 K, machine-learned potential, ±2 kJ/mol)

ion formed            atom  deprotonation enthalpy (kJ/mol)
NC[C-]1CC(Cl)CCC1=O   C     1491.6
NCC1CC(Cl)C[CH-]C1=O  C     1495.8
[NH-]CC1CC(Cl)CCC1=O  N     1624.3